Reaction enthalpies from bond strengths (computed, gas phase, 298.15 K, bond dissociation enthalpies in kcal/mol, ±0.5 kcal/mol)

N#CCNC(=O)O + F (hydrogen fluoride) → N#CCN(F)C(=O)O + [H][H] (hydrogen): ΔH 73.1 kcal/mol
  broken: N-H in N#CCNC(=O)O 110.2, F-H in F (hydrogen fluoride) 136.3
  formed: N-F in N#CCN(F)C(=O)O 69.3, H-H in [H][H] (hydrogen) 104.1